Proton affinities (computed, gas phase, 298.15 K, machine-learned potential, ±2 kJ/mol)

**CC(CO)CCCc1ccccc1**

ion formed: atom | proton affinity (kJ/mol)
- CC(C[OH2+])CCCc1ccccc1: O | 854.1

**COC(=O)c1nccc(F)n1**

- COC(=O)c1nc(F)cc[nH+]1: N | 896.6
- COC(=O)c1nccc(F)[nH+]1: N | 870.6
- COC(=[OH+])c1nccc(F)n1: O | 857.8
- C[OH+]C(=O)c1nccc(F)n1: O | 781.2

**CN=C([SiH3])CCC(=O)O**

- C[NH+]=C([SiH3])CCC(=O)O: N | 970.2

**CC(=O)CCC(=O)OC(=O)COc1ccccc1**

- CC(=[OH+])CCC(=O)OC(=O)COc1ccccc1: O | 884.0
- CC(=O)CCC(=[OH+])OC(=O)COc1ccccc1: O | 870.6
- CC(=O)CCC(=O)OC(=[OH+])COc1ccccc1: O | 866.9
- CC(=O)CCC(=O)OC(=O)C[OH+]c1ccccc1: O | 847.6

**C=C(C(C)C)C1CO1**

- C=C(C(C)C)C1C[OH+]1: O | 816.4